# Calculated conformers (gas phase, atoms numbered as in the SMILES, hydrogens last, ±0.4 kJ/mol)

## CC(O)(O)[C@H]1CO1

conformer	shape	energy above the lowest (kJ/mol)
1	C1-C2-O3-H11 -67°; C1-C2-O4-H12 -166°; C1-C2-C5-C6 82°; hydrogen bond O4-H···O7 2.16 Å	0.0
2	C1-C2-O3-H11 -163°; C1-C2-O4-H12 179°; C1-C2-C5-C6 90°; hydrogen bond O3-H···O7 2.16 Å	3.7
3	C1-C2-O3-H11 169°; C1-C2-O4-H12 73°; C1-C2-C5-C6 119°	5.5
4	C1-C2-O3-H11 61°; C1-C2-O4-H12 127°; C1-C2-C5-C6 174°; hydrogen bond O4-H···O7 1.95 Å	14.0
5	C1-C2-O3-H11 -158°; C1-C2-O4-H12 -77°; C1-C2-C5-C6 -9°	15.4

## C[S@](=O)NC(=O)NCO

conformer	shape	energy above the lowest (kJ/mol)
1	C1-S2-N4-C5 -177°; S2-N4-C5-O6 145°; N4-C5-N7-C8 -180°; C5-N7-C8-O9 -65°; N7-C8-O9-H17 68°; hydrogen bond N7-H···O3 2.15 Å	0.0
2	C1-S2-N4-C5 -84°; S2-N4-C5-O6 21°; N4-C5-N7-C8 -170°; C5-N7-C8-O9 64°; N7-C8-O9-H17 -71°	0.3
3	C1-S2-N4-C5 -85°; S2-N4-C5-O6 21°; N4-C5-N7-C8 176°; C5-N7-C8-O9 -65°; N7-C8-O9-H17 69°	1.0
4	C1-S2-N4-C5 -82°; S2-N4-C5-O6 19°; N4-C5-N7-C8 -15°; C5-N7-C8-O9 72°; N7-C8-O9-H17 58°; hydrogen bond N4-H···O9 2.20 Å	6.7

## O[C@H](c1cc[nH]c1)[C@H]1[C@H]2CCCN[C@]23CCSC[C@H]13

conformer	shape	energy above the lowest (kJ/mol)
1	H20-O1-C2-C3 143°; O1-C2-C3-C4 -44°; O1-C2-C8-C9 -69°; hydrogen bond O1-H···N13 1.84 Å	0.0
2	H20-O1-C2-C3 -44°; O1-C2-C3-C4 -59°; O1-C2-C8-C9 -167°	4.0
3	H20-O1-C2-C3 139°; O1-C2-C3-C4 -38°; O1-C2-C8-C9 -61°; hydrogen bond O1-H···N13 1.90 Å	5.1
4	H20-O1-C2-C3 -43°; O1-C2-C3-C4 -68°; O1-C2-C8-C9 -168°	5.2
5	H20-O1-C2-C3 -44°; O1-C2-C3-C4 -61°; O1-C2-C8-C9 -169°	7.8

## O[C@H](c1cc[nH]c1)[C@@H]1[C@H]2CCCN[C@@]23CCSC[C@H]13

conformer	shape	energy above the lowest (kJ/mol)
1	H20-O1-C2-C3 -45°; O1-C2-C3-C4 -61°; O1-C2-C8-C9 -69°	0.0
2	H20-O1-C2-C3 -38°; O1-C2-C3-C4 -47°; O1-C2-C8-C9 58°	4.1
3	H20-O1-C2-C3 -45°; O1-C2-C3-C4 -56°; O1-C2-C8-C9 -67°	6.5
4	H20-O1-C2-C3 -51°; O1-C2-C3-C4 152°; O1-C2-C8-C9 176°	12.7
5	H20-O1-C2-C3 45°; O1-C2-C3-C4 51°; O1-C2-C8-C9 -61°	13.4